Bonds broken and formed, calculated (isolated molecules, 298.15 K, bond dissociation enthalpies in kJ/mol, ±2 kJ/mol):

NC(=O)c1nc(O)cs1 + chloromethane, CCl → methane, C + NC(=O)c1nc(O)c(Cl)s1
Broken: H-C in NC(=O)c1nc(O)cs1 504.4, C-Cl in chloromethane, CCl 349.7
Formed: H-C in methane, C 438.0, C-Cl in NC(=O)c1nc(O)c(Cl)s1 412.8
ΔH = 854.1 - 850.8 = 3.3 kJ/mol

CC(=O)NCN=CCS + hydrogen bromide, Br → SCBr + C=NCNC(C)=O
Broken: C-C in CC(=O)NCN=CCS 362.3, Br-H in hydrogen bromide, Br 364.7
Formed: C-Br in SCBr 260.7, C-H in C=NCNC(C)=O 415.4
ΔH = 727.0 - 676.1 = 50.9 kJ/mol

NC(=O)CCCON=O + hydrogen, [H][H] → ammonia, N + O=CCCCON=O
Broken: N-C in NC(=O)CCCON=O 416.5, H-H in hydrogen, [H][H] 435.4
Formed: N-H in ammonia, N 448.6, C-H in O=CCCCON=O 375.8
ΔH = 851.9 - 824.4 = 27.5 kJ/mol

Cc1nnon1 + hydrogen chloride, Cl → chloromethane, CCl + c1nnon1
Broken: C-C in Cc1nnon1 493.4, Cl-H in hydrogen chloride, Cl 431.1
Formed: C-Cl in chloromethane, CCl 349.7, C-H in c1nnon1 515.0
ΔH = 924.5 - 864.7 = 59.8 kJ/mol

CS(=O)(=O)C1CC1=O + chloromethane, CCl → methane, C + O=C1CC1S(=O)(=O)CCl
Broken: H-C in CS(=O)(=O)C1CC1=O 437.5, C-Cl in chloromethane, CCl 349.7
Formed: H-C in methane, C 438.0, C-Cl in O=C1CC1S(=O)(=O)CCl 342.9
ΔH = 787.2 - 780.9 = 6.3 kJ/mol